## Geometry, calculated (isolated molecules, Å, at the energy minimum)

### FC(F)(F)Oc1ccns1, C4H2F3NOS

Rotational constants (GHz): 2.892, 0.720, 0.640

12
FC(F)(F)Oc1ccns1 C4H2F3NOS
F 0.98 2.06 -0.64
N -2.16 -1.71 0.37
O 0.50 0.85 1.17
F 2.15 2.23 1.15
S -1.56 -0.76 1.57
C 1.47 1.40 0.39
F 2.30 0.47 -0.08
C -0.34 -0.07 0.59
C -0.40 -0.58 -0.67
H 0.25 -0.32 -1.49
C -1.46 -1.51 -0.73
H -1.73 -2.07 -1.62

### FC(F)(F)Oc1ccsc1, C5H3F3OS

Rotational constants (GHz): 3.024, 0.670, 0.606

13
FC(F)(F)Oc1ccsc1 C5H3F3OS
O -0.70 -0.63 -0.96
F -0.18 1.00 -2.40
F -0.86 -0.93 -3.09
C -0.76 -0.43 1.42
H -1.63 -1.06 1.51
C 0.95 0.71 0.30
H 1.58 1.10 -0.47
C -0.14 -0.10 0.18
S 1.23 1.09 1.94
C -0.16 -0.31 -2.15
H -0.34 0.09 3.51
F 1.11 -0.71 -2.25
C -0.10 0.16 2.46